Relaxed molecules: calculated positions (Å); atoms in no particular order

{"atoms": ["O", "H", "C", "C", "C", "C", "Cl", "H", "C", "H", "S", "H", "H", "O", "H", "H", "H", "C", "H", "H", "H"],
 "positions": [[0.681, 2.634, 1.018], [-1.725, -3.326, 0.318], [0.766, 1.334, 0.704], [0.911, 1.147, -0.783], [0.528, 2.901, 2.417], [-1.73, -3.422, -0.765], [-1.769, -0.217, -1.723], [-0.614, -1.032, 0.141], [-0.379, -1.052, -0.919], [0.111, 1.7, -1.274], [-0.22, -2.746, -1.469], [1.128, -0.375, -2.273], [1.371, 2.501, 2.974], [0.731, 0.449, 1.523], [-0.39, 2.451, 2.786], [-1.756, -4.476, -1.031], [-2.599, -2.923, -1.186], [0.917, -0.312, -1.205], [0.486, 3.98, 2.503], [1.845, 1.627, -1.081], [1.707, -0.845, -0.674]]}

Bonds of each atom but hydrogen, with their lengths:
O1: C3 1.340, C5 1.432
C3: O1 1.340, C4 1.506, O14 1.206
C4: C3 1.506, H10 1.089, C18 1.519, H20 1.092
C5: O1 1.432, H13 1.087, H15 1.087, H19 1.083
C6: H2 1.087, S11 1.798, H16 1.087, H17 1.087
Cl7: C9 1.810
C9: Cl7 1.810, H8 1.086, S11 1.788, C18 1.520
S11: C6 1.798, C9 1.788
O14: C3 1.206
C18: C4 1.519, C9 1.520, H12 1.090, H21 1.091

Double bond: C3=O14

C9 [C@@H]: H8, Cl7, S11 clockwise seen from C18

SMILES: COC(=O)CC[C@@H](Cl)SC

Atoms in the order of the SMILES: C5, O1, C3, O14, C4, C18, C9, Cl7, S11, C6

---

{"atoms": ["H", "H", "H", "C", "C", "H", "C", "H", "H", "H", "H", "H", "C", "C", "H", "N", "H", "H", "C", "C", "C", "H", "H", "H", "H", "H", "C", "C", "C", "C", "C", "H", "H"],
 "positions": [[2.328, -2.734, 0.57], [1.98, -1.773, 3.479], [3.229, -0.167, 2.019], [1.829, 0.462, -0.65], [-3.135, 1.129, -1.292], [-3.17, 1.74, 0.762], [2.134, -1.936, 1.277], [-2.769, 0.372, -3.265], [-0.998, 0.753, 1.321], [2.504, 2.225, 0.127], [-5.273, 0.973, -1.433], [-4.696, 2.58, -1.01], [-0.622, -0.011, -0.652], [-2.383, 0.459, -2.256], [2.808, 0.002, -0.512], [1.729, 1.593, 0.27], [3.052, -3.133, 2.916], [-0.588, -0.618, -2.708], [-4.484, 1.703, -1.62], [-1.151, -0.099, -1.942], [-2.608, 1.223, -0.006], [0.807, -0.364, 1.785], [0.0, -1.823, 1.224], [1.746, 0.754, -1.703], [-4.543, 1.993, -2.668], [4.318, -1.521, 1.462], [0.746, -0.585, -0.36], [2.587, -2.186, 2.687], [0.858, -1.169, 1.05], [3.343, -1.221, 1.815], [-1.374, 0.662, 0.312], [0.91, -1.399, -1.074], [0.886, 2.12, 0.077]]}

Bonds of each atom but hydrogen, with their lengths:
C4: H15 1.090, N16 1.461, H24 1.096, C27 1.534
C5: C14 1.394, C19 1.502, C21 1.393
C7: H1 1.084, C28 1.502, C29 1.506, C30 1.504
C13: C20 1.397, C27 1.512, C31 1.396
C14: C5 1.394, H8 1.084, C20 1.388
N16: C4 1.461, H10 1.010, H33 1.013
C19: C5 1.502, H11 1.091, H12 1.089, H25 1.089
C20: C13 1.397, C14 1.388, H18 1.083
C21: C5 1.393, H6 1.083, C31 1.392
C27: C4 1.534, C13 1.512, C29 1.530, H32 1.095
C28: H2 1.080, C7 1.502, H17 1.080, C30 1.504
C29: C7 1.506, H22 1.091, H23 1.093, C27 1.530
C30: H3 1.080, C7 1.504, H26 1.079, C28 1.504
C31: H9 1.081, C13 1.396, C21 1.392

Aromatic bonds: C5:C14, C5:C21, C13:C20, C13:C31, C14:C20, C21:C31

C27 [C@@H]: H32, C4, C29 clockwise seen from C13

SMILES: Cc1ccc([C@@H](CN)CC2CC2)cc1

Atoms in the order of the SMILES: C19, C5, C21, C31, C13, C27, C4, N16, C29, C7, C30, C28, C20, C14

---

{"atoms": ["H", "C", "C", "H", "H", "H", "C", "H", "H", "Cl", "C", "H"],
 "positions": [[1.553, -1.291, -0.175], [0.053, 0.209, 0.105], [0.105, 1.46, 0.564], [-0.708, 1.885, 1.136], [-0.846, -1.592, 0.856], [1.96, 0.285, -0.869], [1.15, -0.419, -0.695], [0.966, 2.087, 0.378], [-1.845, -0.136, 1.049], [-2.024, -1.078, -1.097], [-1.136, -0.646, 0.406], [0.772, -0.765, -1.656]]}

Bonds of each atom but hydrogen, with their lengths:
C2: C3 1.334, C7 1.496, C11 1.495
C3: C2 1.334, H4 1.081, H8 1.081
C7: H1 1.092, C2 1.496, H6 1.087, H12 1.089
Cl10: C11 1.798
C11: C2 1.495, H5 1.087, H9 1.085, Cl10 1.798

Double bond: C2=C3

SMILES: C=C(C)CCl

Atoms in the order of the SMILES: C3, C2, C7, C11, Cl10

---

{"atoms": ["H", "O", "C", "O", "H", "O", "C", "H", "C", "H", "C", "C", "H", "N", "H", "C", "O", "H"],
 "positions": [[-1.794, -0.365, -1.113], [-2.61, 2.513, -1.971], [0.555, -0.317, 0.584], [2.912, -2.074, 2.619], [0.36, -1.045, -0.193], [-2.713, 0.768, -3.353], [-0.109, 0.982, 0.557], [-0.442, 0.275, -2.045], [2.081, -1.955, 1.568], [0.129, 1.663, 1.37], [-1.306, 0.555, -1.44], [1.413, -0.632, 1.561], [3.306, -2.954, 2.561], [-0.937, 1.402, -0.318], [-2.124, 2.675, -1.143], [-2.281, 1.278, -2.36], [1.914, -2.822, 0.75], [1.647, 0.053, 2.364]]}

Bonds of each atom but hydrogen, with their lengths:
O2: H15 0.974, C16 1.336
C3: H5 1.082, C7 1.459, C12 1.338
O4: C9 1.345, H13 0.966
O6: C16 1.197
C7: C3 1.459, H10 1.087, N14 1.276
C9: O4 1.345, C12 1.482, O17 1.204
C11: H1 1.092, H8 1.091, N14 1.453, C16 1.523
C12: C3 1.338, C9 1.482, H18 1.081
N14: C7 1.276, C11 1.453
C16: O2 1.336, O6 1.197, C11 1.523
O17: C9 1.204

Double bonds: C3=C12, O6=C16, C7=N14, C9=O17

C12=C3 E: C9 and C7 on opposite sides
C7=N14 Z: C3 and C11 on the same side

SMILES: O=C(O)/C=C/C=N\CC(=O)O

Atoms in the order of the SMILES: O17, C9, O4, C12, C3, C7, N14, C11, C16, O6, O2